# Computed reaction thermochemistry (gas phase, 298.15 K, ±0.8 kcal/mol)

reaction: type, heat of reaction (kcal/mol), Gibbs energy of reaction (kcal/mol)
- C=C(CC[Si](C)(CC=O)C1OCC1SC)C(C)(C)C + water (O) → CSC1COC1[Si](C)(CC=O)CCC(C)(O)C(C)(C)C: addition of water to the C=C bond, -11.3, -0.7
- NCC#CCC(F)(F)F + chlorine (ClCl) → NCC#CC(Cl)C(F)(F)F + hydrogen chloride (Cl): chlorination of a saturated carbon, -21.9, -21.2
- NC(=O)c1nccc(Br)n1 + nitric acid (O[N+](=O)[O-]) → NC(=O)c1ncc([N+](=O)[O-])c(Br)n1 + water (O): nitration of the aromatic ring with nitric acid, -19.1, -17.7